Molecules relaxed and distorted: calculated positions (Å); atoms in the order of the SMILES, hydrogens last

C#CCC/C(=N/CBr)OC:

Relaxed:
atom	x (Å)	y (Å)	z (Å)
C1	0.875	-1.802	-3.697
C2	0.260	-1.490	-2.708
C3	-0.454	-1.092	-1.497
C4	0.436	-0.243	-0.595
C5	-0.261	0.184	0.661
N6	-1.460	-0.172	0.891
C7	-2.055	0.264	2.116
Br8	-2.631	2.142	2.013
O9	0.409	0.953	1.545
C10	1.718	1.418	1.232
H11	1.402	-2.085	-4.574
H12	-0.791	-1.974	-0.955
H13	-1.350	-0.532	-1.757
H14	0.771	0.642	-1.141
H15	1.339	-0.799	-0.338
H16	-1.388	0.226	2.973
H17	-2.970	-0.283	2.299
H18	2.413	0.591	1.097
H19	2.026	2.011	2.087
H20	1.710	2.044	0.344

234.5 kcal/mol higher:
atom	x (Å)	y (Å)	z (Å)
C1	0.716	-1.714	-3.659
C2	0.438	-1.660	-2.675
C3	-0.350	-1.332	-1.425
C4	0.417	-0.183	-0.587
C5	-0.356	0.222	0.593
N6	-1.431	-0.159	0.757
C7	-2.013	0.201	2.000
Br8	-2.764	2.344	1.926
O9	0.469	0.832	1.538
C10	1.739	1.552	1.208
H11	1.116	-2.073	-4.680
H12	-0.748	-1.943	-1.162
H13	-1.320	-0.581	-1.701
H14	0.715	0.665	-1.028
H15	1.329	-0.783	-0.423
H16	-1.423	0.034	3.046
H17	-2.922	-0.242	2.370
H18	2.385	0.591	1.052
H19	1.999	2.034	1.971
H20	1.677	2.030	0.236

CCc1ccnc(C(C)=O)n1:

Relaxed:
atom	x (Å)	y (Å)	z (Å)
C1	2.680	-1.275	1.087
C2	2.391	0.203	0.837
C3	1.133	0.378	0.040
C4	1.135	0.848	-1.273
C5	-0.086	0.947	-1.916
N6	-1.233	0.609	-1.322
C7	-1.128	0.166	-0.068
C8	-2.424	-0.225	0.618
C9	-3.693	-0.014	-0.159
O10	-2.408	-0.683	1.735
N11	-0.008	0.035	0.642
H12	3.578	-1.394	1.690
H13	2.828	-1.806	0.147
H14	1.844	-1.735	1.610
H15	3.223	0.674	0.315
H16	2.258	0.713	1.790
H17	2.054	1.129	-1.766
H18	-0.157	1.308	-2.933
H19	-3.664	-0.585	-1.086
H20	-3.791	1.032	-0.443
H21	-4.532	-0.325	0.455

28.6 kcal/mol higher:
atom	x (Å)	y (Å)	z (Å)
C1	2.739	-1.303	1.148
C2	2.340	0.223	0.890
C3	1.198	0.278	0.028
C4	1.089	0.787	-1.247
C5	-0.118	0.893	-1.913
N6	-1.203	0.656	-1.346
C7	-1.181	0.152	-0.056
C8	-2.393	-0.197	0.603
C9	-3.646	0.044	-0.146
O10	-2.395	-0.773	1.714
N11	-0.008	0.039	0.675
H12	3.654	-1.383	1.711
H13	2.841	-1.840	0.126
H14	1.876	-1.703	1.596
H15	3.204	0.666	0.345
H16	2.200	0.749	1.760
H17	1.991	1.110	-1.805
H18	-0.143	1.291	-2.943
H19	-3.707	-0.557	-1.088
H20	-3.767	1.082	-0.420
H21	-4.482	-0.346	0.514